Proton affinities (computed, gas phase, 298.15 K, ±0.5 kcal/mol)

O=C(O)C1OC1CO:

{"ion_formed": "OCC1OC1C(O)=[OH+]", "atom": "O", "proton_affinity_kcal_per_mol": 200.8}
{"ion_formed": "O=C(O)C1[OH+]C1CO", "atom": "O", "proton_affinity_kcal_per_mol": 189.2}

FCC=Cc1cccc(S)c1:

{"ion_formed": "FCC=Cc1cccc([SH2+])c1", "atom": "S", "proton_affinity_kcal_per_mol": 190.4}